Calculated positions (Å), relaxed molecules. Atoms in the order of the SMILES, hydrogens last

atom x y z
Si1 1.345 -0.183 -0.853
C2 -0.317 0.635 -0.489
N3 -0.502 0.729 0.940
C4 -1.157 -0.123 1.583
Cl5 -1.977 -1.525 0.897
H6 2.433 0.627 -0.281
H7 1.363 -1.531 -0.258
H8 1.511 -0.276 -2.316
H9 -1.115 0.072 -0.981
H10 -0.299 1.645 -0.897
H11 -1.285 -0.070 2.653

Bonds of each atom but hydrogen, with their lengths:
Si1: C2 1.888, H6 1.472, H7 1.474, H8 1.475
C2: Si1 1.888, N3 1.444, H9 1.094, H10 1.089
N3: C2 1.444, C4 1.252
C4: N3 1.252, Cl5 1.763, H11 1.079
Cl5: C4 1.763

Double bond: N3=C4

SMILES: [SiH3]C/N=C\Cl

atom x y z
O1 -0.699 -1.605 -1.704
C2 -0.266 -0.711 -1.034
C3 0.274 0.619 -1.553
F4 0.793 0.493 -2.811
C5 1.284 1.027 -0.499
C6 0.583 0.631 0.806
C7 -0.075 -0.720 0.491
C8 -1.369 -0.947 1.227
F9 -2.300 -0.054 0.854
F10 -1.199 -0.804 2.548
F11 -1.867 -2.159 1.013
H12 -0.558 1.330 -1.590
H13 1.541 2.081 -0.542
H14 2.193 0.440 -0.643
H15 1.266 0.569 1.648
H16 -0.184 1.365 1.053
H17 0.583 -1.556 0.733

Bonds of each atom but hydrogen, with their lengths:
O1: C2 1.198
C2: O1 1.198, C3 1.526, C7 1.537
C3: C2 1.526, F4 1.367, C5 1.516, H12 1.095
F4: C3 1.367
C5: C3 1.516, C6 1.533, H13 1.086, H14 1.092
C6: C5 1.533, C7 1.535, H15 1.086, H16 1.090
C7: C2 1.537, C6 1.535, C8 1.506, H17 1.091
C8: C7 1.506, F9 1.343, F10 1.340, F11 1.328
F9: C8 1.343
F10: C8 1.340
F11: C8 1.328

Double bond: O1=C2

SMILES: O=C1[C@H](F)CC[C@H]1C(F)(F)F